Molecules relaxed and distorted: computed positions (Å); atoms in the order of the SMILES, hydrogens last

**C=C/C=C/C=C\C#N**

Relaxed:
atom	x (Å)	y (Å)	z (Å)
C1	1.323	-2.996	0.459
C2	1.178	-1.666	0.542
C3	0.083	-0.954	-0.077
C4	-0.087	0.381	-0.002
C5	-1.195	1.052	-0.634
C6	-1.413	2.382	-0.600
C7	-0.540	3.277	0.088
N8	0.168	4.005	0.645
H9	0.611	-3.599	-0.087
H10	2.150	-3.504	0.933
H11	1.901	-1.077	1.094
H12	-0.639	-1.547	-0.631
H13	0.625	0.987	0.548
H14	-1.902	0.437	-1.177
H15	-2.263	2.823	-1.097

89.8 kcal/mol higher:
atom	x (Å)	y (Å)	z (Å)
C1	1.265	-3.051	0.432
C2	1.150	-1.722	0.451
C3	0.204	-0.959	-0.034
C4	0.004	0.449	-0.060
C5	-1.240	1.184	-0.623
C6	-1.463	2.343	-0.629
C7	-0.484	3.329	0.165
N8	0.209	3.945	0.662
H9	0.655	-3.590	-0.181
H10	2.132	-3.374	0.912
H11	1.799	-1.200	1.050
H12	-0.631	-1.462	-0.546
H13	0.749	0.908	0.570
H14	-1.996	0.381	-1.255
H15	-2.238	2.867	-1.072

**C#CC[C@@H]1C[C@H]1/C=C/C(=O)OC**

Relaxed:
atom	x (Å)	y (Å)	z (Å)
C1	-1.778	1.084	-4.070
C2	-0.651	1.125	-3.646
C3	0.712	1.161	-3.119
C4	0.980	0.124	-2.046
C5	0.333	-1.218	-2.078
C6	-0.079	-0.209	-1.023
C7	0.334	-0.428	0.363
C8	-0.390	-0.097	1.437
C9	0.132	-0.362	2.789
O10	1.202	-0.855	3.053
O11	-0.754	0.021	3.728
C12	-0.322	-0.207	5.072
H13	-2.767	1.062	-4.454
H14	1.409	1.012	-3.945
H15	0.906	2.157	-2.716
H16	1.993	0.155	-1.666
H17	-0.386	-1.410	-2.860
H18	0.909	-2.069	-1.749
H19	-1.043	0.259	-1.173
H20	1.302	-0.892	0.531
H21	-1.365	0.361	1.358
H22	-0.141	-1.266	5.237
H23	0.593	0.343	5.273
H24	-1.130	0.146	5.701

67.9 kcal/mol higher:
atom	x (Å)	y (Å)	z (Å)
C1	-1.829	1.068	-4.066
C2	-0.588	1.113	-3.702
C3	0.636	1.187	-3.116
C4	0.956	0.165	-2.035
C5	0.346	-1.152	-1.982
C6	-0.129	-0.248	-1.026
C7	0.283	-0.398	0.409
C8	-0.317	-0.091	1.402
C9	0.139	-0.309	2.832
O10	1.166	-0.817	2.994
O11	-0.712	0.001	3.717
C12	-0.245	-0.252	5.044
H13	-2.825	1.019	-4.444
H14	1.408	1.003	-3.914
H15	0.896	2.173	-2.734
H16	2.046	0.135	-1.620
H17	-0.395	-1.416	-2.872
H18	0.890	-2.039	-1.779
H19	-1.098	0.295	-1.136
H20	1.330	-0.932	0.533
H21	-1.297	0.356	1.362
H22	-0.124	-1.310	5.244
H23	0.591	0.321	5.358
H24	-1.163	0.227	5.793

**O=C(O)C/C=C/C=C/C=C\C(F)(F)F**

Relaxed:
atom	x (Å)	y (Å)	z (Å)
O1	-3.151	-3.114	1.375
C2	-2.078	-3.525	1.725
O3	-1.926	-4.404	2.736
C4	-0.751	-3.171	1.105
C5	-0.850	-2.020	0.162
C6	-0.060	-0.940	0.224
C7	-0.161	0.167	-0.702
C8	0.617	1.265	-0.642
C9	0.464	2.340	-1.602
C10	1.121	3.505	-1.698
C11	2.206	4.026	-0.821
F12	3.303	4.308	-1.541
F13	1.832	5.173	-0.232
F14	2.584	3.194	0.154
H15	-2.813	-4.598	3.064
H16	-0.410	-4.073	0.586
H17	-0.030	-2.984	1.899
H18	-1.617	-2.080	-0.602
H19	0.696	-0.870	0.999
H20	-0.916	0.090	-1.478
H21	1.366	1.343	0.131
H22	-0.300	2.170	-2.352
H23	0.870	4.195	-2.489

44.7 kcal/mol higher:
atom	x (Å)	y (Å)	z (Å)
O1	-3.155	-3.033	1.338
C2	-2.039	-3.568	1.713
O3	-1.932	-4.382	2.766
C4	-0.727	-3.165	1.092
C5	-0.836	-2.029	0.159
C6	-0.039	-0.984	0.159
C7	-0.151	0.250	-0.747
C8	0.628	1.263	-0.497
C9	0.422	2.356	-1.577
C10	1.184	3.496	-1.625
C11	2.211	3.999	-0.799
F12	3.334	4.293	-1.595
F13	1.836	5.117	-0.252
F14	2.548	3.277	0.211
H15	-2.839	-4.620	3.087
H16	-0.466	-4.084	0.500
H17	-0.030	-3.006	1.892
H18	-1.700	-2.127	-0.656
H19	0.724	-0.790	1.030
H20	-0.866	0.143	-1.509
H21	1.406	1.366	0.113
H22	-0.368	2.180	-2.314
H23	0.901	4.170	-2.504